Calculated electron affinities of radicals (gas phase, 298.15 K, from a machine-learned potential, ±0.02 eV)

radical: anion; electron affinity (eV)
COC(=O)N1CC[C](C(N)=O)C1: COC(=O)N1CC[C-](C(N)=O)C1; 1.737
COC(=O)N1CC[C](C(C)=O)C1: COC(=O)N1CC[C-](C(C)=O)C1; 1.908
COC(=O)N1CC[C](C=O)C1: COC(=O)N1CC[C-](C=O)C1; 2.022
[CH2]C(=O)C1CCN(C(=O)OC)C1: [CH2-]C(=O)C1CCN(C(=O)OC)C1; 2.263
COC(=O)N1CC[C](S(C)(=O)=O)C1: COC(=O)N1CC[C-](S(C)(=O)=O)C1; 2.275
COC(=O)N1CCC([S])C1: COC(=O)N1CCC([S-])C1; 2.517
[CH2]S(=O)(=O)C1CCN(C(=O)OC)C1: [CH2-]S(=O)(=O)C1CCN(C(=O)OC)C1; 2.599
COC(=O)N1CCC(C([NH])=O)C1: COC(=O)N1CCC(C([NH-])=O)C1; 3.247